Molecules in contact (computed, gas phase, best geometry found, against the relaxed molecules far apart, ±0.1 kcal/mol)

pair            interaction energy (kcal/mol)
OC=O with OC=O  -16.0

10
OC=O and OC=O, interaction energy -16.0 kcal/mol
O -0.387 -1.049 1.473
C -0.875 0.147 1.685
O -0.807 1.093 0.926
H 0.056 -1.078 0.586
H -1.371 0.217 2.654
O 0.385 1.049 -1.473
C 0.876 -0.146 -1.684
O 0.806 -1.093 -0.926
H -0.061 1.075 -0.588
H 1.378 -0.214 -2.651